Calculated positions (bohr) and forces (hartree/bohr, ±0.00018), distorted molecules. Atoms in the order of the SMILES, hydrogens last

**CS(=O)(=O)C/C=C\C1CCC1**

Energy above the relaxed shape: 0.0126 hartree

atom x y z Fx Fy Fz
C1 -1.170 4.792 -0.120 -0.0100 0.0020 -0.0041
S2 1.005 5.001 -2.616 -0.0282 0.0184 -0.0186
O3 -0.485 5.340 -4.900 0.0156 -0.0024 0.0150
O4 2.874 6.826 -1.913 0.0047 -0.0013 -0.0019
C5 2.393 2.016 -2.743 0.0218 -0.0197 -0.0235
C6 0.536 -0.055 -3.479 0.0067 0.0221 -0.0140
C7 -0.386 -1.777 -1.935 0.0049 -0.0091 0.0436
C8 0.230 -2.092 0.891 -0.0196 0.0032 -0.0349
C9 0.823 -4.782 1.853 -0.0294 0.0048 -0.0181
C10 -0.675 -4.115 4.220 -0.0415 -0.0137 0.0103
C11 -2.066 -1.902 2.730 0.0177 -0.0445 -0.0039
H12 -2.528 3.304 -0.522 -0.0001 0.0011 -0.0004
H13 -0.181 4.422 1.602 0.0062 -0.0018 0.0114
H14 -2.106 6.634 -0.028 0.0025 -0.0043 -0.0012
H15 3.459 1.759 -0.985 -0.0061 -0.0031 -0.0039
H16 3.832 2.231 -4.312 -0.0140 -0.0002 0.0170
H17 -0.162 0.029 -5.430 0.0053 0.0014 0.0090
H18 -1.801 -3.089 -2.569 -0.0029 -0.0044 -0.0066
H19 1.668 -0.816 1.498 0.0116 0.0101 0.0034
H20 -0.154 -6.184 0.623 0.0055 0.0077 0.0109
H21 2.758 -5.261 1.989 0.0192 -0.0063 0.0044
H22 0.485 -3.374 5.685 0.0112 0.0057 0.0116
H23 -1.965 -5.602 5.075 0.0175 0.0170 -0.0105
H24 -3.751 -2.747 1.867 0.0021 0.0073 -0.0002
H25 -2.495 -0.158 3.651 -0.0009 0.0101 0.0055

**N#Cc1ccc(/C=C/c2cccc([SiH3])c2)cc1**

Energy above the relaxed shape: 0.0779 hartree

atom x y z Fx Fy Fz
N1 0.461 9.014 11.258 0.0021 0.0092 0.0112
C2 0.255 7.748 9.501 -0.0012 -0.0105 -0.0140
C3 -0.060 6.127 7.339 -0.0408 0.0061 0.0063
C4 1.710 4.392 6.671 -0.0246 -0.0235 -0.0594
C5 1.190 2.847 4.420 0.0965 0.0033 0.0654
C6 -0.922 2.967 3.094 -0.0599 0.0083 -0.0564
C7 -1.457 1.630 0.655 0.0236 -0.0284 0.0242
C8 0.087 -0.203 -0.304 0.0396 0.0120 0.0332
C9 -0.354 -1.743 -2.486 0.0305 -0.0393 -0.0051
C10 -2.580 -1.655 -3.826 0.0510 -0.0434 -0.0289
C11 -2.919 -3.125 -5.920 0.0589 -0.0622 -0.0277
C12 -0.906 -5.014 -6.780 -0.0640 0.0824 0.0464
C13 1.279 -4.946 -5.319 0.0047 -0.1028 -0.1001
Si14 3.729 -7.463 -6.254 0.0014 0.0126 0.0193
C15 1.498 -3.609 -3.296 0.0434 0.0888 0.1268
C16 -2.830 4.681 3.841 0.0348 0.0123 0.0529
C17 -2.436 6.159 6.034 0.0015 -0.0038 -0.0306
H18 3.467 4.336 7.580 0.0214 -0.0053 0.0103
H19 2.880 1.685 3.893 -0.0240 0.0070 0.0001
H20 -3.385 1.789 0.021 -0.0008 0.0056 -0.0077
H21 2.066 -0.603 0.675 -0.0448 0.0126 -0.0206
H22 -3.857 -0.376 -3.375 -0.0619 0.0562 0.0207
H23 -4.564 -2.985 -7.010 -0.0228 0.0012 -0.0126
H24 -1.340 -6.159 -8.367 0.0048 -0.0086 -0.0109
H25 3.777 -7.834 -8.992 -0.0003 0.0007 -0.0040
H26 6.183 -6.575 -5.225 0.0001 -0.0001 -0.0051
H27 3.326 -9.932 -4.995 -0.0048 0.0017 -0.0021
H28 3.436 -3.764 -2.077 -0.0499 0.0067 -0.0287
H29 -4.508 4.889 2.804 -0.0194 0.0007 -0.0114
H30 -3.918 7.507 6.452 0.0049 0.0005 0.0086

**O=C(O)C[C@H]1C[C@@H]1/C=C\Cc1ccccc1**

Energy above the relaxed shape: 0.0454 hartree

atom x y z Fx Fy Fz
O1 -1.070 -1.602 4.767 0.0000 0.0002 -0.0002
C2 0.594 -0.309 5.620 0.0002 -0.0005 0.0002
O3 2.591 -1.288 6.865 -0.0001 0.0000 -0.0001
C4 0.733 2.529 5.503 0.0006 -0.0006 -0.0007
C5 -1.147 3.644 3.697 -0.0032 -0.0009 -0.0018
C6 -0.648 6.197 2.592 -0.0037 -0.0005 -0.0033
C7 -0.443 3.874 0.940 0.0573 -0.0038 0.0197
C8 -2.026 3.268 -1.077 -0.1593 0.0879 0.0929
C9 -2.097 2.192 -3.175 0.0364 -0.0576 -0.0934
C10 0.316 1.040 -4.124 0.0022 -0.0086 -0.0143
C11 0.414 -1.796 -3.761 0.0008 0.0002 -0.0009
C12 -0.273 -2.875 -1.455 0.0000 0.0003 -0.0001
C13 -0.108 -5.471 -1.092 0.0001 -0.0004 0.0003
C14 0.733 -7.030 -3.035 -0.0001 -0.0004 0.0002
C15 1.405 -5.973 -5.344 0.0000 -0.0004 -0.0003
C16 1.246 -3.374 -5.699 -0.0001 0.0000 0.0002
H17 2.347 -3.096 6.884 0.0000 0.0001 0.0001
H18 0.438 3.226 7.425 -0.0003 0.0003 -0.0004
H19 2.658 3.059 4.991 0.0000 0.0000 0.0001
H20 -3.098 3.159 4.065 -0.0001 0.0005 -0.0009
H21 -2.240 7.430 2.264 -0.0007 -0.0006 -0.0002
H22 1.084 7.143 3.114 0.0005 -0.0005 -0.0011
H23 1.457 3.277 0.481 0.0101 0.0024 0.0104
H24 -4.273 4.100 -0.511 0.0587 -0.0207 -0.0128
H25 -3.743 1.927 -4.363 -0.0010 0.0036 0.0066
H26 0.531 1.455 -6.134 0.0019 -0.0007 -0.0003
H27 1.935 1.894 -3.175 -0.0002 0.0004 0.0001
H28 -0.960 -1.693 0.065 0.0001 -0.0003 0.0000
H29 -0.651 -6.266 0.711 0.0000 0.0000 -0.0002
H30 0.851 -9.051 -2.759 0.0000 0.0003 0.0001
H31 2.046 -7.170 -6.871 0.0001 0.0000 0.0000
H32 1.772 -2.561 -7.501 0.0001 0.0001 0.0000

**C[S@](=O)[C@H](O)/C=C/CC#N**

Energy above the relaxed shape: 0.0653 hartree

atom x y z Fx Fy Fz
C1 -0.886 0.198 4.195 -0.0455 0.0031 -0.0209
S2 -3.772 1.025 2.444 -0.0150 -0.0084 0.0152
O3 -5.798 -0.899 3.271 0.0304 0.0210 -0.0144
C4 -2.824 -0.226 -0.765 0.0245 -0.0016 0.0382
O5 -2.971 -2.752 -0.455 0.0388 -0.0348 -0.0263
C6 -0.176 0.640 -1.533 -0.2244 0.1671 0.0495
C7 1.481 -0.768 -2.013 0.2292 -0.1797 -0.0291
C8 4.284 0.011 -2.658 -0.0247 -0.0332 -0.0287
C9 4.545 2.664 -2.880 0.0040 0.1372 0.0093
N10 4.586 4.959 -2.849 -0.0013 -0.1063 -0.0042
H11 -0.524 -1.695 3.781 0.0156 -0.0286 -0.0113
H12 0.493 1.545 3.851 0.0301 0.0198 -0.0120
H13 -1.453 0.309 6.070 -0.0119 0.0040 0.0364
H14 -4.326 0.360 -1.903 -0.0194 0.0227 -0.0249
H15 -4.319 -3.246 0.587 -0.0272 0.0013 0.0199
H16 -0.134 2.705 -1.678 0.0078 -0.0053 -0.0026
H17 1.368 -2.844 -1.570 -0.0046 0.0221 -0.0133
H18 4.709 -0.768 -4.578 -0.0015 0.0010 0.0151
H19 5.702 -0.762 -1.385 -0.0051 -0.0014 0.0039

**Cc1ccc([C@H]2N[C@@H]2C2CC2)cc1**

Energy above the relaxed shape: 0.0381 hartree

atom x y z Fx Fy Fz
C1 -6.673 -4.202 -4.330 0.0000 0.0001 -0.0004
C2 -4.367 -3.095 -3.098 0.0006 0.0004 -0.0003
C3 -3.727 -3.683 -0.615 0.0000 0.0002 -0.0003
C4 -1.582 -2.655 0.507 0.0002 0.0000 -0.0001
C5 -0.026 -1.010 -0.829 0.0003 0.0002 0.0001
C6 2.215 0.128 0.419 -0.0002 -0.0001 -0.0001
N7 4.101 1.369 -1.214 -0.0005 0.0002 0.0000
C8 2.566 2.908 0.516 0.0005 -0.0013 -0.0006
C9 3.734 4.217 2.714 0.0034 0.0018 0.0011
C10 5.136 2.790 4.729 0.0629 0.0387 0.0308
C11 2.596 3.926 5.302 0.0031 0.0017 0.0022
C12 -0.649 -0.419 -3.321 -0.0002 -0.0001 -0.0002
C13 -2.790 -1.448 -4.430 -0.0005 -0.0003 0.0001
H14 -6.166 -5.289 -6.005 0.0000 0.0001 0.0002
H15 -7.674 -5.451 -3.040 -0.0002 -0.0001 0.0001
H16 -7.977 -2.722 -4.927 0.0001 -0.0001 0.0001
H17 -4.912 -4.962 0.453 -0.0001 -0.0002 0.0002
H18 -1.114 -3.145 2.438 0.0000 -0.0001 0.0002
H19 2.932 -0.944 2.009 0.0000 -0.0001 0.0001
H20 5.834 1.130 -0.430 0.0003 0.0001 0.0000
H21 1.143 4.002 -0.473 0.0000 0.0004 0.0000
H22 4.482 6.069 2.275 -0.0005 0.0000 0.0000
H23 7.278 3.955 5.768 -0.0737 -0.0416 -0.0359
H24 5.262 0.758 4.592 0.0047 0.0011 0.0022
H25 1.019 2.641 5.464 0.0001 -0.0009 0.0006
H26 2.519 5.557 6.522 -0.0005 0.0000 -0.0004
H27 0.580 0.824 -4.380 0.0000 0.0000 0.0000
H28 -3.245 -0.978 -6.370 0.0001 -0.0001 0.0003

**CCCSCN(C)C**

Energy above the relaxed shape: 0.0055 hartree

atom x y z Fx Fy Fz
C1 1.067 -4.955 4.393 0.0001 0.0005 0.0002
C2 -0.861 -3.132 3.280 -0.0005 -0.0002 -0.0002
C3 0.294 -0.554 2.755 0.0001 0.0004 0.0005
S4 -1.905 1.705 1.422 -0.0001 0.0001 0.0002
C5 -1.960 0.675 -1.907 0.0003 0.0005 -0.0002
N6 -0.417 2.056 -3.662 -0.0005 0.0018 -0.0004
C7 2.260 1.905 -3.094 -0.0182 0.0650 -0.0033
C8 -1.223 4.665 -3.934 -0.0006 -0.0008 0.0002
H9 0.224 -6.793 4.770 -0.0001 -0.0003 0.0001
H10 1.827 -4.231 6.167 -0.0001 -0.0001 -0.0002
H11 2.648 -5.236 3.102 0.0002 -0.0001 -0.0001
H12 -1.630 -3.909 1.529 0.0000 0.0000 0.0002
H13 -2.457 -2.895 4.563 0.0003 0.0000 -0.0002
H14 0.960 0.300 4.511 0.0000 -0.0002 -0.0003
H15 1.925 -0.722 1.507 0.0002 0.0000 0.0000
H16 -3.923 0.824 -2.502 0.0000 -0.0002 0.0000
H17 -1.414 -1.310 -1.922 -0.0001 -0.0003 0.0000
H18 2.743 2.836 -1.303 -0.0002 0.0016 -0.0001
H19 2.788 0.088 -2.999 0.0198 -0.0693 0.0036
H20 3.323 2.811 -4.604 -0.0004 0.0013 0.0000
H21 -0.142 5.553 -5.442 0.0001 0.0000 0.0001
H22 -0.956 5.758 -2.191 0.0001 0.0002 0.0000
H23 -3.216 4.715 -4.444 -0.0002 0.0002 -0.0001

**CC(=O)CC(=N)OCB(O)O**

Energy above the relaxed shape: 0.0085 hartree

atom x y z Fx Fy Fz
C1 -2.163 0.695 -5.392 0.0040 0.0303 -0.0250
C2 -3.410 -0.883 -3.504 0.0030 -0.0340 0.0095
O3 -4.255 -2.979 -3.997 0.0014 0.0198 0.0064
C4 -3.339 0.067 -0.787 -0.0248 0.0096 -0.0025
C5 -0.873 -0.394 0.410 0.0391 -0.0255 0.0217
N6 -0.077 -2.349 1.655 -0.0327 0.0054 -0.0108
O7 0.799 1.483 0.035 -0.0313 0.0067 -0.0112
C8 3.178 1.084 1.082 0.0350 -0.0215 0.0059
B9 3.203 0.387 4.044 -0.0195 0.0124 0.0018
O10 1.562 1.735 5.578 0.0123 -0.0072 -0.0135
O11 4.897 -1.198 5.154 0.0054 -0.0084 -0.0123
H12 -0.300 1.363 -4.773 -0.0049 -0.0034 0.0028
H13 -1.965 -0.292 -7.190 -0.0023 0.0007 0.0029
H14 -3.300 2.450 -5.690 0.0075 -0.0124 0.0013
H15 -3.730 2.108 -0.713 0.0014 -0.0060 -0.0015
H16 -4.825 -0.936 0.212 0.0012 -0.0003 0.0026
H17 -1.545 -3.639 1.850 0.0144 0.0109 -0.0025
H18 4.199 -0.409 -0.043 -0.0091 0.0110 0.0106
H19 4.186 2.831 0.758 0.0033 0.0060 0.0001
H20 1.722 1.206 7.297 0.0000 -0.0009 0.0040
H21 5.698 -2.278 3.907 -0.0034 0.0069 0.0096